**Computed conformers (gas phase, atoms numbered as in the SMILES, hydrogens last, machine-learned potential, ±0.4 kJ/mol)**

CC(C)C[C@@](N)(O)c1ccc(C#N)cc1:

conformer	shape	energy above the lowest (kJ/mol)
1	C1-C2-C4-C5 67°; C2-C4-C5-N6 169°; C4-C5-N6-H25 173°; C4-C5-O7-H27 -49°; C4-C5-C8-C9 71°	0.0
2	C1-C2-C4-C5 93°; C2-C4-C5-N6 64°; C4-C5-N6-H25 172°; C4-C5-O7-H27 -49°; C4-C5-C8-C9 96°	1.6
3	C1-C2-C4-C5 64°; C2-C4-C5-N6 173°; C4-C5-N6-H25 -170°; C4-C5-O7-H27 -73°; C4-C5-C8-C9 62°	2.6
4	C1-C2-C4-C5 172°; C2-C4-C5-N6 -170°; C4-C5-N6-H25 64°; C4-C5-O7-H27 45°; C4-C5-C8-C9 -125°	3.8
5	C1-C2-C4-C5 171°; C2-C4-C5-N6 -50°; C4-C5-N6-H25 -176°; C4-C5-O7-H27 34°; C4-C5-C8-C9 69°	5.3

CC(C)C[C@@](N)(O)c1ccc(C(F)(F)F)cc1:

conformer	shape	energy above the lowest (kJ/mol)
1	C1-C2-C4-C5 -144°; C2-C4-C5-N6 65°; C4-C5-N6-H27 62°; C4-C5-O7-H29 179°; C4-C5-C8-C9 97°	0.0
2	C1-C2-C4-C5 145°; C2-C4-C5-N6 177°; C4-C5-N6-H27 61°; C4-C5-O7-H29 -178°; C4-C5-C8-C9 79°	0.1
3	C1-C2-C4-C5 67°; C2-C4-C5-N6 169°; C4-C5-N6-H27 54°; C4-C5-O7-H29 -50°; C4-C5-C8-C9 71°	1.0
4	C1-C2-C4-C5 -172°; C2-C4-C5-N6 174°; C4-C5-N6-H27 -85°; C4-C5-O7-H29 -153°; C4-C5-C8-C9 64°	4.4
5	C1-C2-C4-C5 -67°; C2-C4-C5-N6 -50°; C4-C5-N6-H27 -175°; C4-C5-O7-H29 36°; C4-C5-C8-C9 68°	6.2

CC(C)C[C@@](N)(O)c1ccc([N+](=O)[O-])cc1:

conformer	shape	energy above the lowest (kJ/mol)
1	C1-C2-C4-C5 145°; C2-C4-C5-N6 177°; C4-C5-N6-H26 172°; C4-C5-O7-H28 -54°; C4-C5-C8-C9 -102°	0.0
2	C1-C2-C4-C5 -71°; C2-C4-C5-N6 68°; C4-C5-N6-H26 49°; C4-C5-O7-H28 -53°; C4-C5-C8-C9 95°	1.1
3	C1-C2-C4-C5 174°; C2-C4-C5-N6 -48°; C4-C5-N6-H26 -176°; C4-C5-O7-H28 177°; C4-C5-C8-C9 90°	1.3
4	C1-C2-C4-C5 64°; C2-C4-C5-N6 173°; C4-C5-N6-H26 -51°; C4-C5-O7-H28 -73°; C4-C5-C8-C9 63°	2.3
5	C1-C2-C4-C5 171°; C2-C4-C5-N6 -51°; C4-C5-N6-H26 -176°; C4-C5-O7-H28 34°; C4-C5-C8-C9 69°	5.1

CC(N)(N)O:

conformer	shape	energy above the lowest (kJ/mol)
1	C1-C2-N3-H9 61°; C1-C2-N4-H11 67°; C1-C2-O5-H13 166°	0.0
2	C1-C2-N3-H9 59°; C1-C2-N4-H11 62°; C1-C2-O5-H13 72°	4.9
3	C1-C2-N3-H9 -71°; C1-C2-N4-H11 -51°; C1-C2-O5-H13 -179°	15.9

C[C@@](N)(O)C(F)(F)F:

conformer	shape	energy above the lowest (kJ/mol)
1	C1-C2-N3-H12 -169°; C1-C2-O4-H14 -83°; C1-C2-C5-F6 -61°	0.0
2	C1-C2-N3-H12 180°; C1-C2-O4-H14 60°; C1-C2-C5-F6 56°	6.5